Conformers (calculated, gas phase, atoms numbered as in the SMILES, hydrogens last, ±0.1 kcal/mol):

**CC(=O)Nc1ccccc1/N=C\c1nscc1C=O**

| conformer | shape | relative energy (kcal/mol) |
| --- | --- | --- |
| 1 | C1-C2-N4-C5 167°; C2-N4-C5-C6 24°; C9-C10-N11-C12 -59°; N11-C12-C13-N14 117°; C16-C17-C18-O19 161° | 0.00 |
| 2 | C1-C2-N4-C5 173°; C2-N4-C5-C6 -1°; C9-C10-N11-C12 47°; N11-C12-C13-N14 -133°; C16-C17-C18-O19 7° | 0.14 |

**O=C(Nc1cccc(B(O)O)c1)c1cscn1**

| conformer | shape | relative energy (kcal/mol) |
| --- | --- | --- |
| 1 | O1-C2-N3-C4 1°; C2-N3-C4-C5 0°; C7-C8-B9-O10 1°; C8-B9-O10-H22 180°; C8-B9-O11-H23 180°; hydrogen bond N3-H···N17 2.19 Å | 0.00 |
| 2 | O1-C2-N3-C4 -2°; C2-N3-C4-C5 -172°; C7-C8-B9-O10 -25°; C8-B9-O10-H22 -5°; C8-B9-O11-H23 -3°; hydrogen bond N3-H···N17 2.18 Å | 0.14 |
| 3 | O1-C2-N3-C4 1°; C2-N3-C4-C5 179°; C7-C8-B9-O10 1°; C8-B9-O10-H22 -180°; C8-B9-O11-H23 -180°; hydrogen bond N3-H···N17 2.19 Å | 0.86 |
| 4 | O1-C2-N3-C4 -160°; C2-N3-C4-C5 40°; C7-C8-B9-O10 -1°; C8-B9-O10-H22 180°; C8-B9-O11-H23 179° | 8.54 |

**NC[C@@H](F)Oc1nsc(Cl)c1S(=O)(=O)Nc1noc(Cl)n1**

| conformer | shape | relative energy (kcal/mol) |
| --- | --- | --- |
| 1 | H22-N1-C2-C3 -73°; N1-C2-C3-F4 -179°; C2-C3-O5-C6 156°; C3-O5-C6-N7 32°; C9-C11-S12-O13 137°; hydrogen bond N15-H···N1 1.96 Å | 0.00 |
| 2 | H22-N1-C2-C3 63°; N1-C2-C3-F4 -61°; C2-C3-O5-C6 -163°; C3-O5-C6-N7 -64°; C9-C11-S12-O13 -28°; hydrogen bond N15-H···N1 1.92 Å | 2.10 |
| 3 | H22-N1-C2-C3 71°; N1-C2-C3-F4 179°; C2-C3-O5-C6 149°; C3-O5-C6-N7 17°; C9-C11-S12-O13 -133° | 2.54 |
| 4 | H22-N1-C2-C3 66°; N1-C2-C3-F4 178°; C2-C3-O5-C6 157°; C3-O5-C6-N7 10°; C9-C11-S12-O13 -177° | 3.55 |
| 5 | H22-N1-C2-C3 72°; N1-C2-C3-F4 -178°; C2-C3-O5-C6 162°; C3-O5-C6-N7 8°; C9-C11-S12-O13 -37° | 4.47 |

**CONc1[nH]c(N(C)C(=O)n2ccnc2C(F)F)nc1C=O**

| conformer | shape | relative energy (kcal/mol) |
| --- | --- | --- |
| 1 | C1-O2-N3-C4 -136°; O2-N3-C4-N5 39°; N5-C6-N7-C8 172°; C6-N7-C9-O10 9°; N7-C9-N11-C12 56°; hydrogen bond N3-H···O22 2.23 Å; hydrogen bond N5-H···O10 1.99 Å | 0.00 |
| 2 | C1-O2-N3-C4 137°; O2-N3-C4-N5 -38°; N5-C6-N7-C8 -171°; C6-N7-C9-O10 -10°; N7-C9-N11-C12 -50°; hydrogen bond N3-H···O22 2.23 Å; hydrogen bond N5-H···O10 2.00 Å | 0.22 |
| 3 | C1-O2-N3-C4 71°; O2-N3-C4-N5 43°; N5-C6-N7-C8 176°; C6-N7-C9-O10 9°; N7-C9-N11-C12 -120°; hydrogen bond N3-H···O22 2.24 Å; hydrogen bond N5-H···O10 2.00 Å | 0.84 |
| 4 | C1-O2-N3-C4 134°; O2-N3-C4-N5 -38°; N5-C6-N7-C8 173°; C6-N7-C9-O10 12°; N7-C9-N11-C12 45°; hydrogen bond N3-H···O22 2.24 Å; hydrogen bond N5-H···O10 2.00 Å | 1.90 |
| 5 | C1-O2-N3-C4 127°; O2-N3-C4-N5 -33°; N5-C6-N7-C8 159°; C6-N7-C9-O10 163°; N7-C9-N11-C12 117°; hydrogen bond N3-H···O22 2.28 Å | 2.40 |

**CNc1nccc(O)c1S(=O)(=O)c1nnn[nH]1**

| conformer | shape | relative energy (kcal/mol) |
| --- | --- | --- |
| 1 | C1-N2-C3-N4 3°; C6-C7-O8-H24 176°; C7-C9-S10-O11 9°; C9-S10-C13-N14 -77°; hydrogen bond N2-H···O12 2.06 Å; hydrogen bond O8-H···O11 1.74 Å | 0.00 |
| 2 | C1-N2-C3-N4 12°; C6-C7-O8-H24 -179°; C7-C9-S10-O11 -146°; C9-S10-C13-N14 -116°; hydrogen bond N2-H···O11 2.01 Å; hydrogen bond O8-H···O12 1.76 Å | 0.01 |
| 3 | C1-N2-C3-N4 -5°; C6-C7-O8-H24 -180°; C7-C9-S10-O11 12°; C9-S10-C13-N14 53°; hydrogen bond N2-H···O12 2.02 Å; hydrogen bond O8-H···O11 1.76 Å | 0.02 |